## Proton affinities, computed (isolated molecules, 298.15 K, machine-learned potential, ±0.7 kcal/mol)

### NC(=O)c1cc(C(=O)OC=NO)ncn1

ion formed,atom,proton affinity (kcal/mol)
NC(=O)c1cc(C(=O)OC=NO)[nH+]cn1,N,210.8
NC(=O)c1cc(C(=O)OC=NO)nc[nH+]1,N,207.9
NC(=[OH+])c1cc(C(=O)OC=NO)ncn1,O,204.2
NC(=O)c1cc(C(=O)OC=[NH+]O)ncn1,N,203.9
NC(=O)c1cc(C(=[OH+])OC=NO)ncn1,O,197.4

### NC(=O)c1cc(C(CS)C2CNCO2)c(C(=O)O)cc1S

ion formed,atom,proton affinity (kcal/mol)
NC(=O)c1cc(C(CS)C2C[NH2+]CO2)c(C(=O)O)cc1S,N,229.2
NC(=[OH+])c1cc(C(CS)C2CNCO2)c(C(=O)O)cc1S,O,216.1
NC(=O)c1cc(C(CS)C2CNC[OH+]2)c(C(=O)O)cc1S,O,214.7
NC(=O)c1cc(C(C[SH2+])C2CNCO2)c(C(=O)O)cc1S,S,197.7

### NC(=O)c1cc(Cl)c(CCc2cccnc2)nc1CO

ion formed,atom,proton affinity (kcal/mol)
NC(=O)c1cc(Cl)c(CCc2ccc[nH+]c2)nc1CO,N,228.0
NC(=O)c1cc(Cl)c(CCc2cccnc2)[nH+]c1CO,N,224.9
NC(=[OH+])c1cc(Cl)c(CCc2cccnc2)nc1CO,O,218.8

### NC(=O)c1cc(Cl)cc(C(=O)N(C(=O)O)c2nnn[nH]2)c1

ion formed,atom,proton affinity (kcal/mol)
NC(=O)c1cc(Cl)cc(C(=O)N(C(=O)O)c2[nH]nn[nH+]2)c1,N,212.9
NC(=O)c1cc(Cl)cc(C(=O)N(C(=O)O)c2n[nH+]n[nH]2)c1,N,207.8
NC(=[OH+])c1cc(Cl)cc(C(=O)N(C(=O)O)c2nnn[nH]2)c1,O,205.4
NC(=O)c1cc(Cl)cc(C(=O)N(C(O)=[OH+])c2nnn[nH]2)c1,O,196.8
NC(=O)c1cc(Cl)cc(C(=O)N(C(=O)O)c2nn[nH+][nH]2)c1,N,196.3

### NC(=O)c1cc(NC(=O)c2nnns2)n[nH]1

ion formed,atom,proton affinity (kcal/mol)
NC(=O)c1cc(NC(=O)c2nnns2)[nH+][nH]1,N,212.8
NC(=O)c1cc(NC(=[OH+])c2nnns2)n[nH]1,O,207.0
NC(=O)c1cc(NC(=O)c2[nH+]nns2)n[nH]1,N,203.9
NC(=[OH+])c1cc(NC(=O)c2nnns2)n[nH]1,O,199.9
NC(=O)c1cc(NC(=O)c2n[nH+]ns2)n[nH]1,N,196.5
NC(=O)c1cc(NC(=O)c2nn[nH+]s2)n[nH]1,N,190.2

### NC(=O)c1ccc(C#CC(=O)Nc2nnno2)cn1

ion formed,atom,proton affinity (kcal/mol)
NC(=O)c1ccc(C#CC(=O)Nc2nnno2)c[nH+]1,N,216.7
NC(=[OH+])c1ccc(C#CC(=O)Nc2nnno2)cn1,O,211.2
NC(=O)c1ccc(C#CC(=O)Nc2[nH+]nno2)cn1,N,205.4
NC(=O)c1ccc(C#CC(=[OH+])Nc2nnno2)cn1,O,200.0
NC(=O)c1ccc(C#CC(=O)Nc2n[nH+]no2)cn1,N,187.2
NC(=O)c1ccc(C#CC(=O)Nc2nn[nH+]o2)cn1,N,180.9

### NC(=O)c1ccc2c(NO)ccnc2n1

ion formed,atom,proton affinity (kcal/mol)
NC(=O)c1ccc2c(NO)cc[nH+]c2n1,N,232.5
NC(=O)c1ccc2c(NO)ccnc2[nH+]1,N,226.8
NC(=[OH+])c1ccc2c(NO)ccnc2n1,O,216.5
NC(=O)c1ccc2c([NH2+]O)ccnc2n1,N,194.2

### NC(=O)c1ccc2c[nH]c(CC(Cl)c3c[nH]c(NO)n3)c2n1

ion formed,atom,proton affinity (kcal/mol)
NC(=O)c1ccc2c[nH]c(CC(Cl)c3c[nH]c(NO)[nH+]3)c2n1,N,245.3
NC(=O)c1ccc2c[nH]c(CC(Cl)c3c[nH]c(NO)n3)c2[nH+]1,N,243.0
NC(=[OH+])c1ccc2c[nH]c(CC(Cl)c3c[nH]c(NO)n3)c2n1,O,226.0
NC(=O)c1ccc2c[nH]c(CC(Cl)c3c[nH]c([NH2+]O)n3)c2n1,N,224.4

### NC(=O)c1cccc(C(F)F)c1

ion formed,atom,proton affinity (kcal/mol)
NC(=[OH+])c1cccc(C(F)F)c1,O,209.3

### NC(=O)c1cccc(N)c1CCc1ccccc1

ion formed,atom,proton affinity (kcal/mol)
NC(=[OH+])c1cccc(N)c1CCc1ccccc1,O,222.3
NC(=O)c1cccc([NH3+])c1CCc1ccccc1,N,221.6